Relaxed molecules: computed positions (bohr); atoms in the order of the SMILES, hydrogens last

Positions:
N1 3.719 1.419 -2.420
C2 1.185 1.940 -2.477
N3 -0.517 1.057 -1.019
C4 0.305 -0.759 0.860
C5 -1.844 -1.711 2.509
N6 -4.130 -0.741 1.946
O7 -1.449 -3.237 4.185
H8 4.335 -0.089 -1.449
H9 4.767 1.929 -3.912
H10 0.645 3.321 -3.892
H11 1.154 -2.441 -0.002
H12 1.716 0.042 2.143
H13 -4.257 0.536 0.547
H14 -5.627 -1.262 2.980

Bonds of each atom but hydrogen, with their lengths:
N1: C2 2.588, H8 1.896, H9 1.893
C2: N1 2.588, N3 2.409, H10 2.050
N3: C2 2.409, C4 2.739
C4: N3 2.739, C5 2.871, H11 2.072, H12 2.068
C5: C4 2.871, N6 2.546, O7 2.301
N6: C5 2.546, H13 1.898, H14 1.893
O7: C5 2.301

Double bonds: C2=N3, C5=O7

C2=N3 Z: N1 and C4 on the same side

SMILES: N/C=N\CC(N)=O


Positions:
C1 1.867 -4.755 1.598
O2 -0.729 -3.960 1.676
C3 -1.701 -3.378 -0.551
O4 -0.630 -3.583 -2.554
C5 -4.416 -2.439 -0.391
O6 -5.211 -1.708 -2.805
C7 -4.682 -0.259 1.510
O8 -5.335 -0.696 3.653
C9 -3.998 2.356 0.586
C10 -1.178 2.476 0.166
C11 0.470 2.271 2.217
C12 3.067 2.270 1.872
C13 4.096 2.464 -0.553
N14 6.704 2.313 -0.913
C15 2.458 2.674 -2.607
C16 -0.141 2.679 -2.241
H17 2.063 -6.412 0.405
H18 2.358 -5.182 3.538
H19 3.032 -3.230 0.864
H20 -5.569 -3.983 0.354
H21 -3.849 -2.167 -3.937
H22 -4.604 3.692 2.028
H23 -4.988 2.739 -1.175
H24 -0.295 2.090 4.106
H25 4.314 2.101 3.486
H26 7.316 3.087 -2.538
H27 7.735 2.918 0.567
H28 3.223 2.811 -4.499
H29 -1.383 2.820 -3.861

Bonds of each atom but hydrogen, with their lengths:
C1: O2 2.716, H17 2.051, H18 2.046, H19 2.055
O2: C1 2.716, C3 2.499
C3: O2 2.499, O4 2.281, C5 2.877
O4: C3 2.281
C5: C3 2.877, O6 2.645, C7 2.905, H20 2.066
O6: C5 2.645, H21 1.830
C7: C5 2.905, O8 2.283, C9 2.857
O8: C7 2.283
C9: C7 2.857, C10 2.854, H22 2.057, H23 2.056
C10: C9 2.854, C11 2.639, C16 2.629
C11: C10 2.639, C12 2.620, H24 2.046
C12: C11 2.620, C13 2.641, H25 2.047
C13: C12 2.641, N14 2.637, C15 2.636
N14: C13 2.637, H26 1.901, H27 1.902
C15: C13 2.636, C16 2.625, H28 2.045
C16: C10 2.629, C15 2.625, H29 2.046

Double bonds: C3=O4, C7=O8
Aromatic bonds: C10:C11, C10:C16, C11:C12, C12:C13, C13:C15, C15:C16

C5 [C@H]: H20, O6, C7 anticlockwise seen from C3

SMILES: COC(=O)[C@H](O)C(=O)Cc1ccc(N)cc1


Positions:
C1 0.274 2.022 -2.354
N2 -1.112 0.079 -1.000
C3 -3.342 0.874 0.415
C4 -2.756 1.176 3.215
O5 -0.656 2.789 3.614
C6 -0.260 -2.288 -0.577
O7 -1.450 -3.869 0.610
C8 2.318 -2.989 -1.635
N9 4.378 -1.374 -0.553
O10 6.276 -1.109 -1.823
O11 4.041 -0.474 1.550
H12 1.203 3.324 -1.058
H13 1.674 1.192 -3.605
H14 -1.046 3.083 -3.522
H15 -4.841 -0.516 0.165
H16 -3.949 2.673 -0.374
H17 -2.437 -0.674 4.059
H18 -4.373 2.044 4.147
H19 0.851 1.795 3.422
H20 2.729 -4.905 -1.024
H21 2.479 -2.848 -3.674

Bonds of each atom but hydrogen, with their lengths:
C1: N2 2.744, H12 2.059, H13 2.053, H14 2.057
N2: C1 2.744, C3 2.758, C6 2.551
C3: N2 2.758, C4 2.877, H15 2.060, H16 2.056
C4: C3 2.877, O5 2.678, H17 2.058, H18 2.058
O5: C4 2.678, H19 1.815
C6: N2 2.551, O7 2.308, C8 2.873
O7: C6 2.308
C8: C6 2.873, N9 2.832, H20 2.053, H21 2.050
N9: C8 2.832, O10 2.299, O11 2.312
O10: N9 2.299
O11: N9 2.312

Double bonds: C6=O7, N9=O10

SMILES: CN(CCO)C(=O)C[N+](=O)[O-]


Positions:
C1 -4.478 1.305 3.235
N2 -2.699 1.790 1.209
C3 -3.750 1.483 -1.288
C4 -0.294 0.833 1.596
C5 1.301 -0.091 -0.167
C6 3.861 -0.851 0.444
C7 5.525 -1.854 -1.192
N8 5.122 -2.224 -3.779
H9 -3.587 1.719 5.041
H10 -5.126 -0.665 3.261
H11 -6.117 2.531 3.018
H12 -3.989 -0.515 -1.802
H13 -2.521 2.370 -2.677
H14 -5.585 2.407 -1.357
H15 0.328 0.942 3.545
H16 0.676 -0.219 -2.111
H17 4.489 -0.588 2.371
H18 7.407 -2.329 -0.559
H19 3.293 -2.391 -4.274
H20 6.140 -3.654 -4.510

Bonds of each atom but hydrogen, with their lengths:
C1: N2 2.739, H9 2.056, H10 2.074, H11 2.058
N2: C1 2.739, C3 2.727, C4 2.617
C3: N2 2.727, H12 2.077, H13 2.056, H14 2.056
C4: N2 2.617, C5 2.551, H15 2.049
C5: C4 2.551, C6 2.739, H16 2.046
C6: C5 2.739, C7 2.540, H17 2.044
C7: C6 2.540, N8 2.644, H18 2.042
N8: C7 2.644, H19 1.902, H20 1.901

Double bonds: C4=C5, C6=C7

C4=C5 E: N2 and C6 on opposite sides
C6=C7 Z: C5 and N8 on the same side

SMILES: CN(C)/C=C/C=C\N